## Isomers, calculated (isolated molecules, 298.15 K)

### C14H11NO2 (±1.1 kJ/mol)

isomer,ΔH relative to the lowest isomer listed (kJ/mol)
C=C/C=C(\C(=O)[C@H]1CO1)c1ccc(C#N)cc1,1
C=C/C=C(/C(=O)[C@H]1CO1)c1ccc(C#N)cc1,0

### C9H13NO3S (±3 kJ/mol)

isomer,ΔH relative to the lowest isomer listed (kJ/mol)
CS(=O)(=O)c1cccc(NCCO)c1,0
COCS(=O)(=O)NCc1ccccc1,35
COCNc1cccc(S(C)(=O)=O)c1,29
CS(=O)(=O)c1cccc(OCCN)c1,20